# Calculated reaction thermochemistry (isolated molecules, 298.15 K, ±0.03 eV)

| reaction | type | ΔH (eV) | ΔG (eV) | log10 K |
| --- | --- | --- | --- | --- |
| Fc1ccc(C2CCC2)cc1 ((4-fluorophenyl)cyclobutane) + [H][H] (hydrogen) ⇌ CCCCc1ccc(F)cc1 | opening of the four-membered ring with hydrogen | -1.478 | -1.184 | 20.0 |
| Fc1ccc(C2CCC2)cc1 ((4-fluorophenyl)cyclobutane) + O[N+](=O)[O-] (nitric acid) ⇌ O=[N+]([O-])c1cc(F)ccc1C1CCC1 + O (water) | nitration of the aromatic ring with nitric acid | -1.185 | -1.112 | 18.8 |
| Fc1ccc(C2CCC2)cc1 ((4-fluorophenyl)cyclobutane) + ClCl (chlorine) ⇌ Fc1ccc(C2CC(Cl)C2)cc1 + Cl (hydrogen chloride) | chlorination of a saturated carbon | -1.396 | -1.366 | 23.1 |
| Fc1ccc(C2CCC2)cc1 ((4-fluorophenyl)cyclobutane) + ClCl (chlorine) ⇌ Fc1ccc(C2CCC2)cc1Cl + Cl (hydrogen chloride) | chlorination of the aromatic ring | -1.172 | -1.149 | 19.4 |